# Deprotonation enthalpies (calculated, gas phase, 298.15 K, ±0.5 kcal/mol)

## O=[N+]([O-])c1ccc(CSCB(O)O)cc1

ion formed: atom, deprotonation enthalpy (kcal/mol)
O=[N+]([O-])c1ccc(CSCB([O-])O)cc1: O, 349.5

## OB(O)CSCOc1ccccc1

[O-]B(O)CSCOc1ccccc1: O, 346.0

## OCCCSCC(F)F

[O-]CCCSCC(F)F: O, 363.0

## OCCSCCO

[O-]CCSCCO: O, 353.0

## OCCSCCc1ccccc1

[O-]CCSCCc1ccccc1: O, 364.5

## OCCSCCl

[O-]CCSCCl: O, 362.4

## OCCSCF

[O-]CCSCF: O, 365.6

## OCCSCS

OCCSC[S-]: S, 338.3

## OCCSCc1ccccc1

[O-]CCSCc1ccccc1: O, 365.0